**Conformers (computed, gas phase, atoms numbered as in the SMILES, hydrogens last, machine-learned potential, ±0.1 kcal/mol)**

**SC/C=N\CBr**

conformer	shape	energy above the lowest (kcal/mol)
1	H7-S1-C2-C3 67°; S1-C2-C3-N4 -116°; C3-N4-C5-Br6 73°	0.00
2	H7-S1-C2-C3 -56°; S1-C2-C3-N4 -94°; C3-N4-C5-Br6 -80°	1.45
3	H7-S1-C2-C3 -74°; S1-C2-C3-N4 -116°; C3-N4-C5-Br6 74°	1.91

**SC/C=N\CC1CC1**

conformer	shape	energy above the lowest (kcal/mol)
1	H9-S1-C2-C3 -57°; S1-C2-C3-N4 117°; C3-N4-C5-C6 -102°; N4-C5-C6-C7 163°	0.00
2	H9-S1-C2-C3 58°; S1-C2-C3-N4 -110°; C3-N4-C5-C6 170°; N4-C5-C6-C7 37°	0.26

**SC/C=N/CCl**

conformer	shape	energy above the lowest (kcal/mol)
1	H7-S1-C2-C3 -61°; S1-C2-C3-N4 113°; C3-N4-C5-Cl6 113°	0.00
2	H7-S1-C2-C3 -64°; S1-C2-C3-N4 114°; C3-N4-C5-Cl6 -115°	0.15
3	H7-S1-C2-C3 76°; S1-C2-C3-N4 117°; C3-N4-C5-Cl6 -114°	1.25
4	H7-S1-C2-C3 -75°; S1-C2-C3-N4 -119°; C3-N4-C5-Cl6 -114°	1.49
5	H7-S1-C2-C3 146°; S1-C2-C3-N4 116°; C3-N4-C5-Cl6 -115°	2.02

**SC/C=N\CCl**

conformer	shape	energy above the lowest (kcal/mol)
1	H7-S1-C2-C3 -65°; S1-C2-C3-N4 115°; C3-N4-C5-Cl6 -71°	0.00
2	H7-S1-C2-C3 62°; S1-C2-C3-N4 -127°; C3-N4-C5-Cl6 -71°	0.73
3	H7-S1-C2-C3 -57°; S1-C2-C3-N4 -97°; C3-N4-C5-Cl6 -77°	1.46
4	H7-S1-C2-C3 -168°; S1-C2-C3-N4 -101°; C3-N4-C5-Cl6 -80°	2.06